Computed enthalpies of homolysis of CC(C)(Cl)Cc1ccccc1 (isolated molecules, 298.15 K, machine-learned potential, ±0.5 kcal/mol)

bond,radicals formed,enthalpy of homolysis (kcal/mol)
C-C,[CH3] + C[C](Cl)Cc1ccccc1,87.7
C-Cl,C[C](C)Cc1ccccc1 + [Cl],85.0
C-C,C[C](C)Cl + [CH2]c1ccccc1,75.2
C-C,[CH2]C(C)(C)Cl + [c]1ccccc1,102.5
C-H,[CH2]C(C)(Cl)Cc1ccccc1 + [H],101.8
C-H,CC(C)(Cl)[CH]c1ccccc1 + [H],90.9
C-H,CC(C)(Cl)Cc1[c]cccc1 + [H],112.5
C-H,CC(C)(Cl)Cc1c[c]ccc1 + [H],112.6
C-H,CC(C)(Cl)Cc1cc[c]cc1 + [H],112.9